Calculated bonds broken and formed (isolated molecules, 298.15 K, bond dissociation enthalpies in kcal/mol, ±0.5 kcal/mol):

COC(CCN)C(=O)O + F (hydrogen fluoride) → CF (fluoromethane) + NCCC(O)C(=O)O
Broken: C-O in COC(CCN)C(=O)O 86.2, F-H in F (hydrogen fluoride) 136.3
Formed: C-F in CF (fluoromethane) 110.3, O-H in NCCC(O)C(=O)O 112.6
ΔH = 222.5 - 222.9 = -0.4 kcal/mol